A distorted molecule, calculated positions (Å) and forces (meV/Å, ±9). Atoms in the order of the SMILES, hydrogens last

## COCOCCCO

Energy above the relaxed shape: 480 meV

atom	x (Å)	y (Å)	z (Å)	Fx (meV/Å)	Fy (meV/Å)	Fz (meV/Å)
C1	-1.304	-0.079	2.685	1972	1657	-319
O2	-1.887	0.608	1.590	1841	1013	-1493
C3	-0.859	1.357	0.824	-376	-4149	1112
O4	0.082	0.467	0.186	28	2135	2489
C5	-0.470	-0.334	-0.761	-1047	-939	-2266
C6	0.633	-1.155	-1.426	-504	-89	-77
C7	1.725	-0.311	-2.060	-541	-45	1037
O8	2.512	0.297	-1.043	953	-233	-941
H9	-0.750	0.668	3.313	-453	-618	-225
H10	-2.112	-0.459	3.211	-1268	-912	1116
H11	-0.567	-0.852	2.423	-439	111	-262
H12	-0.291	1.953	1.471	753	830	932
H13	-1.386	1.880	0.111	-1210	1191	-1541
H14	-0.981	0.302	-1.528	275	-352	222
H15	-1.250	-0.984	-0.356	101	-55	145
H16	0.172	-1.799	-2.178	-102	79	-108
H17	1.077	-1.828	-0.699	139	-7	206
H18	1.265	0.420	-2.720	31	301	-140
H19	2.355	-0.955	-2.656	425	35	-26
H20	1.948	0.712	-0.401	-579	48	138